# Reaction enthalpies from bond strengths (calculated, gas phase, 298.15 K, bond dissociation enthalpies in kcal/mol, machine-learned potential, ±0.6 kcal/mol)

COc1ccc([SiH2]OCC(C)C)cc1 + C -> CO[SiH2]c1ccc(OC)cc1 + CC(C)C
Broken: O-C in COc1ccc([SiH2]OCC(C)C)cc1 97.4, C-H in C 104.7
Formed: O-C in CO[SiH2]c1ccc(OC)cc1 93.8, C-H in CC(C)C 101.8
ΔH = 202.1 - 195.6 = 6.5 kcal/mol